Enthalpies of isomers, computed (isolated molecules, 298.15 K):

C9H17NO2 (±0.02 eV):

isomer: relative enthalpy (eV)
CC(=O)OC/C=N/CC(C)(C)C: 0.702
CC(=O)CCCCCNC(C)=O: 0.000
COC(=O)C/C=N/CC(C)(C)C: 0.764
C/N=C(/CC(=O)O)CC(C)(C)C: 0.289
CC(=O)OC/N=C/CC(C)(C)C: 0.596
COC(=O)C/N=C/CC(C)(C)C: 0.859
C=C(C)C/C(=N\CCOC)OC: 2.256
CO/C(CC(C)C)=N/CC(C)=O: 1.091

C14H21F2N3O2S2 (±0.014 eV):

COC(=O)CC(C)(C)[C@@]1([C@H](C)c2nnns2)CS[C@@H](C(F)F)C1: 0.030
COC(=O)CC(C)(C)[C@@]1([C@@H](C)c2nnns2)CS[C@@H](C(F)F)C1: 0.011
COC(=O)CC(C)(C)[C@@]1([C@@H](C)c2nnns2)CS[C@H](C(F)F)C1: 0.077
COC(=O)CC(C)(C)[C@@]1([C@H](C)c2nnns2)CS[C@H](C(F)F)C1: 0.000

C7H16OSi (±0.018 eV):

C[Si](C)(C)/C=C/CCO: 1.201
CC/C=C\O[Si](C)(C)C: 0.000
CC(C)(C)CC(=O)C[SiH3]: 1.563
CCC(=O)C[Si](C)(C)C: 0.288
COC/C=C/[Si](C)(C)C: 1.749

C15H15NOS (±0.012 eV):

Nc1ccc([C@@H]2CC[C@@H](c3cccs3)C2=O)cc1: 0.030
Nc1ccc([C@@H]2CC[C@H](c3cccs3)C2=O)cc1: 0.000

C11H15Cl3F5N3O (±0.014 eV):

N[C@@]1(Cl)CC(Cl)(Cl)N(C(F)F)C[C@H]1NC[C@@]1(C(F)(F)F)CCO1: 0.000
N[C@@]1(Cl)CC(Cl)(Cl)N(C(F)F)C[C@H]1NC[C@]1(C(F)(F)F)CCO1: 0.152
N[C@@]1(Cl)CC(Cl)(Cl)N(C(F)F)C[C@@H]1NC[C@]1(C(F)(F)F)CCO1: 0.061
N[C@@]1(Cl)CC(Cl)(Cl)N(C(F)F)C[C@@H]1NC[C@@]1(C(F)(F)F)CCO1: 0.104

C14H27N3O2S2 (±0.04 eV):

O=S(=O)(NC1CCCCC1)[C@@H]1NCC[C@H]2CSCCN[C@H]21: 0.000
O=S(=O)(N[C@@H]1CCC[C@@H]2CCCN[C@H]2CN1)[C@H]1CCSC1: 0.037
C[C@@]1(OC[C@@H]2CCCS[C@@H]2NN)N[C@@H]2CCOC[C@H]2CS1: 1.107

C3H4ClFO (±0.007 eV):

FCO/C=C\Cl: 0.000
FCO/C=C/Cl: 0.027

C7H15BO3 (±0.02 eV):

C[C@@H](CB(O)O)[C@H]1CCCO1: 0.018
CCO[C@@H]1CC[C@H](B(O)O)C1: 0.154
CO[C@@H]1CCCC[C@@H]1B(O)O: 0.000
OC[C@@H](CB(O)O)C1CCC1: 0.691